# Calculated vibrations (gas phase, harmonic)

## CC(=O)N[C@@H]1O[C@@H]1c1ccc(C(F)(F)F)cc1, C11H10F3NO2

Harmonic vibrations (cm^-1): 9, 30, 37, 45, 50, 84, 102, 145, 177, 216, 238, 300, 361, 386, 404, 412, 451, 466, 489, 524, 561, 586, 610, 619, 626, 642, 663, 747, 770, 808, 852, 858, 875, 911, 979, 991, 1004, 1005, 1037, 1058, 1074, 1090, 1126, 1135, 1178, 1198, 1201, 1209, 1236, 1269, 1292, 1334, 1339, 1358, 1378, 1404, 1428, 1456, 1480, 1497, 1558, 1566, 1628, 1670, 1772, 3056, 3132, 3132, 3166, 3183, 3200, 3207, 3212, 3214, 3631
Zero-point energy: 521 kJ/mol
Entropy at 298.15 K (vibrations below 60 cm^-1 counted as 60): 535.9 J/(mol K)
Rotational constants (GHz): 0.955, 0.204, 0.185

## CC(=O)N[C@@H]1O[C@H]1c1ccc(C(F)(F)F)cc1, C11H10F3NO2

Harmonic vibrations (cm^-1): 5, 22, 35, 39, 43, 70, 116, 138, 178, 204, 227, 300, 346, 380, 407, 412, 418, 454, 463, 507, 561, 585, 599, 609, 640, 645, 664, 755, 772, 829, 851, 862, 865, 920, 976, 986, 998, 1002, 1036, 1058, 1090, 1101, 1125, 1152, 1179, 1185, 1202, 1207, 1242, 1260, 1275, 1327, 1340, 1358, 1362, 1405, 1434, 1469, 1483, 1498, 1560, 1566, 1632, 1671, 1775, 3057, 3117, 3134, 3167, 3180, 3196, 3199, 3212, 3214, 3641
Zero-point energy: 520 kJ/mol
Entropy at 298.15 K (vibrations below 60 cm^-1 counted as 60): 539.1 J/(mol K)
Rotational constants (GHz): 1.448, 0.153, 0.150

## CC(=O)N[C@@H]1O[C@H]1c1ccc(C)cc1, C11H13NO2

Harmonic vibrations (cm^-1): 20, 25, 42, 46, 48, 77, 143, 169, 202, 273, 324, 367, 397, 407, 413, 449, 500, 552, 578, 602, 642, 647, 728, 773, 824, 835, 856, 867, 918, 963, 984, 989, 1002, 1010, 1039, 1058, 1065, 1100, 1128, 1153, 1184, 1199, 1238, 1246, 1261, 1274, 1318, 1338, 1361, 1404, 1418, 1433, 1468, 1482, 1497, 1498, 1503, 1558, 1567, 1626, 1668, 1770, 3039, 3056, 3106, 3115, 3128, 3133, 3165, 3167, 3174, 3184, 3195, 3197, 3644
Zero-point energy: 579 kJ/mol
Entropy at 298.15 K (vibrations below 60 cm^-1 counted as 60): 504.0 J/(mol K)
Rotational constants (GHz): 2.116, 0.261, 0.255

## CC(=O)N[C@@H]1O[C@@H]1c1ccc(Cl)cc1, C10H10ClNO2

Harmonic vibrations (cm^-1): 26, 34, 43, 52, 89, 121, 171, 189, 285, 307, 351, 386, 415, 449, 476, 491, 533, 575, 605, 638, 642, 684, 738, 796, 844, 849, 859, 910, 968, 988, 996, 1005, 1035, 1059, 1073, 1118, 1121, 1136, 1192, 1198, 1232, 1268, 1290, 1314, 1328, 1378, 1403, 1422, 1453, 1480, 1498, 1532, 1564, 1620, 1649, 1771, 3056, 3128, 3132, 3166, 3182, 3198, 3206, 3214, 3215, 3630
Zero-point energy: 483 kJ/mol
Entropy at 298.15 K (vibrations below 60 cm^-1 counted as 60): 489.1 J/(mol K)
Rotational constants (GHz): 1.232, 0.277, 0.247